Proton affinities (computed, gas phase, 298.15 K, ±0.6 kcal/mol):

**O=C(NC1CCCNC1)NC1CCCc2scnc21**

ion formed: atom | proton affinity (kcal/mol)
O=C(NC1CCC[NH2+]C1)NC1CCCc2scnc21: N | 241.9
O=C(NC1CCCNC1)NC1CCCc2sc[nH+]c21: N | 240.6
[OH+]=C(NC1CCCNC1)NC1CCCc2scnc21: O | 236.3

**O=C(NC1CCCOC1)C1CCCCO1**

[OH+]=C(NC1CCCOC1)C1CCCCO1: O | 218.7

**O=C(NC1CCCSC1)c1ccccc1OCC1CCCCCC1**

[OH+]=C(NC1CCCSC1)c1ccccc1OCC1CCCCCC1: O | 226.1

**O=C(NC1CCCSC1)c1nnc[nH]1**

O=C(NC1CCCSC1)c1n[nH+]c[nH]1: N | 220.4
O=C(NC1CCCSC1)c1[nH]cn[nH+]1: N | 217.7
[OH+]=C(NC1CCCSC1)c1nnc[nH]1: O | 205.1
O=C(NC1CCC[SH+]C1)c1nnc[nH]1: S | 204.5